Bonds broken and formed, computed (gas phase, 298.15 K, bond dissociation enthalpies in kJ/mol, ±2 kJ/mol)

NCCB(O)O + N → NCB(O)O + CN; broken C-C in NCCB(O)O 344.9, N-H in N 448.6; formed C-N in NCB(O)O 342.1, C-H in CN 387.8; ΔH 793.5 - 729.9 = 63.6 kJ/mol

CC1CCN([N+](=O)[O-])C(=O)C1 + ClCl → O=C1CC(Cl)CCN1[N+](=O)[O-] + CCl; broken C-C in CC1CCN([N+](=O)[O-])C(=O)C1 376.5, Cl-Cl in ClCl 242.0; formed C-Cl in O=C1CC(Cl)CCN1[N+](=O)[O-] 352.1, C-Cl in CCl 349.7; ΔH 618.5 - 701.8 = -83.3 kJ/mol